Electron affinities of radicals, calculated (gas phase, 298.15 K, from a machine-learned potential, ±0.02 eV)

radical: anion, electron affinity (eV)
CC(C)[CH]C(=O)CCl: CC(C)[CH-]C(=O)CCl, 2.134
CC(C)CC(=O)[CH]Cl: CC(C)CC(=O)[CH-]Cl, 2.186